## Bond lengths and angles of N#C[C@H]1CCC[C@H]2CC[C@@H](/C=N\O)[C@@H]21, calculated (gas phase, atoms numbered as in the SMILES, hydrogens last)

{"bond": "N1#C2", "length_angstrom": 1.157}
{"bond": "C2-C3", "length_angstrom": 1.466}
{"bond": "C3-C4", "length_angstrom": 1.539}
{"bond": "C4-C5", "length_angstrom": 1.526}
{"bond": "C5-C6", "length_angstrom": 1.528}
{"bond": "C6-C7", "length_angstrom": 1.516}
{"bond": "C7-C8", "length_angstrom": 1.523}
{"bond": "C8-C9", "length_angstrom": 1.542}
{"bond": "C9-C10", "length_angstrom": 1.562}
{"bond": "C10-C11", "length_angstrom": 1.497}
{"bond": "C11=N12", "length_angstrom": 1.276}
{"bond": "N12-O13", "length_angstrom": 1.408}
{"bond": "C10-C14", "length_angstrom": 1.529}
{"bond": "C14-C3", "length_angstrom": 1.527}
{"bond": "C14-C7", "length_angstrom": 1.526}

{"angle": "N1-C2-C3", "value_degrees": 177.9}
{"angle": "C2-C3-C4", "value_degrees": 109.9}
{"angle": "C2-C3-C14", "value_degrees": 111.8}
{"angle": "C4-C3-C14", "value_degrees": 109.7}
{"angle": "C3-C4-C5", "value_degrees": 111.7}
{"angle": "C4-C5-C6", "value_degrees": 112.0}
{"angle": "C5-C6-C7", "value_degrees": 109.4}
{"angle": "C6-C7-C8", "value_degrees": 118.6}
{"angle": "C6-C7-C14", "value_degrees": 111.9}
{"angle": "C8-C7-C14", "value_degrees": 101.9}
{"angle": "C7-C8-C9", "value_degrees": 104.0}
{"angle": "C8-C9-C10", "value_degrees": 105.9}
{"angle": "C9-C10-C11", "value_degrees": 113.1}
{"angle": "C9-C10-C14", "value_degrees": 104.0}